Computed reaction enthalpies from bond strengths (gas phase, 298.15 K, bond dissociation enthalpies in kJ/mol, from a machine-learned potential, ±2 kJ/mol)

CCc1cccc(OCC(C)C)c1 + methane (C) -> COCC(C)C + ethylbenzene (CCc1ccccc1); broken O-C in CCc1cccc(OCC(C)C)c1 426, C-H in methane (C) 438; formed O-C in COCC(C)C 349, C-H in ethylbenzene (CCc1ccccc1) 470; ΔH 864 - 819 = 45 kJ/mol